# Computed geometry (isolated molecules, Å, at the energy minimum)

## C=C=CCc1ccccc1, C10H10

20
C=C=CCc1ccccc1 C10H10
H 2.463 -0.063 -1.274
H 0.473 1.113 3.089
C 2.026 0.195 -0.318
H 0.505 -1.133 -1.936
C -2.560 -0.546 -1.313
H 2.813 1.754 2.587
H 3.802 1.164 0.397
C 0.912 0.858 2.134
H -4.296 -1.550 -1.878
H -4.325 -0.722 -0.220
C 0.161 0.171 1.190
C -3.787 -0.962 -1.127
C 2.782 0.887 0.624
H -1.161 0.825 -1.959
C -0.115 -0.921 -1.064
C 0.711 -0.171 -0.046
C 2.228 1.218 1.853
H -0.436 -1.878 -0.652
C -1.331 -0.140 -1.493
H -0.865 -0.099 1.407

Rotational constants (GHz): 3.679, 0.684, 0.598

## CO[C@@H]1CCC[C@H](CN)CC1, C9H19NO

30
CO[C@@H]1CCC[C@H](CN)CC1 C9H19NO
H 0.801 0.965 -0.548
H 0.862 -1.472 2.550
H -1.908 0.073 -1.545
H -0.189 -1.554 -4.226
H -0.046 0.763 2.943
O 1.581 0.743 1.701
C -0.711 1.173 0.948
C -0.944 -1.467 -0.425
C -0.089 -0.396 -2.540
C 0.101 -1.078 1.876
N -0.775 -1.325 -3.436
H -1.852 -1.469 0.185
H 0.111 0.580 -3.001
H 1.535 2.429 2.903
H 2.980 2.181 1.899
H -0.724 2.230 1.218
H 1.476 2.751 1.156
C 1.897 2.097 1.924
C 0.210 0.436 1.925
H -1.052 -2.291 -1.131
C 0.254 -1.713 0.495
H -1.609 -0.891 -3.810
H -0.562 1.926 -1.065
C -0.290 1.024 -0.514
C -0.881 -0.179 -1.254
H -1.732 0.813 1.100
H 1.181 -1.368 0.031
H 0.369 -2.789 0.638
H -0.872 -1.363 2.287
H 0.881 -0.829 -2.285

Rotational constants (GHz): 1.906, 0.661, 0.582

## N#CC/C(CCl)=N/O, C4H5ClN2O

13
N#CC/C(CCl)=N/O C4H5ClN2O
H 1.557 0.395 -1.234
C -0.697 1.059 0.411
C 1.269 -0.352 -0.494
O -2.263 -1.031 -0.191
C -0.196 -0.218 -0.179
H 1.455 -1.341 -0.906
N -0.914 -1.234 -0.471
H -2.656 -1.864 -0.464
H -1.748 0.996 0.659
Cl -0.497 2.381 -0.779
H -0.113 1.333 1.286
N 2.711 0.028 1.661
C 2.091 -0.152 0.702

Rotational constants (GHz): 1.800, 1.353, 0.875

## C=C[C@@H]1CCCC[C@H](NC)CN1, C10H20N2

32
C=C[C@@H]1CCCC[C@H](NC)CN1 C10H20N2
H 0.290 1.898 -2.026
C -0.204 0.077 -3.879
C -1.677 -1.065 2.388
C 0.307 1.246 -1.152
H 1.930 0.539 1.406
C 0.720 -0.152 -1.607
H 0.429 -1.207 2.194
H -0.230 1.016 2.903
C -1.741 -1.893 3.429
H -2.580 -0.611 1.995
C 1.180 1.924 -0.098
H -0.723 1.180 -0.794
H -0.989 1.352 1.363
C -0.405 -0.696 1.685
H 0.832 2.957 -0.020
N -0.156 -0.693 -2.647
H -0.635 1.080 -3.783
C -0.163 0.812 1.833
H 1.730 -0.112 -2.032
H -0.849 -2.358 3.828
C 0.733 -1.167 -0.469
H -0.786 -0.471 -4.618
N -0.518 -1.149 0.297
H 0.859 -2.149 -0.926
H 1.530 2.120 1.990
H -2.680 -2.124 3.910
H -1.087 -0.772 -2.253
H 0.808 0.185 -4.269
H -0.909 -2.080 0.314
C 1.186 1.332 1.319
H 1.591 -1.002 0.184
H 2.210 1.983 -0.462

Rotational constants (GHz): 1.440, 0.576, 0.459

## C=C(C)C(=O)CC(=O)c1ccc(Cl)cc1, C12H11ClO2

26
C=C(C)C(=O)CC(=O)c1ccc(Cl)cc1 C12H11ClO2
C 1.410 -0.046 -1.299
C 2.543 0.032 0.830
H -4.005 -1.473 1.061
H 2.578 0.398 1.846
H 2.360 -1.248 -2.812
C -3.432 -1.143 0.198
C 3.536 -0.801 0.343
H -1.270 2.510 0.267
C -0.756 1.708 -0.259
C -2.554 0.014 0.564
H 4.366 -1.104 0.964
O 0.540 1.731 1.736
H -4.117 -0.868 -0.602
C -1.715 0.555 -0.536
H -1.857 1.364 2.050
O -1.790 0.080 -1.654
H 0.584 0.223 -1.941
C 3.454 -1.251 -0.971
C -2.506 0.539 1.795
H -2.835 -1.974 -0.174
Cl 4.688 -2.293 -1.585
C 2.402 -0.883 -1.797
C 1.474 0.416 0.016
H -0.418 2.072 -1.227
C 0.439 1.314 0.599
H -3.117 0.129 2.587

Rotational constants (GHz): 1.057, 0.262, 0.236

## c1ccc(CNc2nncnc2NCc2cnnnc2)cc1, C14H14N8

36
c1ccc(CNc2nncnc2NCc2cnnnc2)cc1 C14H14N8
C -1.707 -1.144 -1.151
H 0.313 1.770 -3.444
N 0.333 -2.791 2.135
C -1.237 -1.830 0.096
H 0.123 2.507 1.440
N 2.096 -1.185 3.505
H -1.485 3.170 -2.481
C -0.732 2.739 -1.838
H -1.564 3.558 -0.037
C -2.758 -0.247 -1.167
H -0.888 -2.837 -0.126
C -1.103 -1.328 -2.384
N 1.857 -2.443 3.936
H -0.266 -2.003 -2.514
C 0.546 -1.555 1.734
H 2.311 0.995 2.788
C 2.206 0.895 0.721
H -3.323 -0.010 -0.274
C 1.226 1.366 -1.546
C -0.781 2.947 -0.464
N -3.151 0.383 -2.279
C 1.178 1.562 -0.166
C 0.171 2.363 0.369
N -2.522 0.154 -3.416
H -0.164 -0.070 0.555
N 1.720 0.591 2.076
H 0.871 -4.183 3.570
C 1.028 -3.171 3.225
H -2.059 -1.925 0.810
H 3.067 1.554 0.828
N -1.507 -0.695 -3.484
N -0.133 -1.074 0.661
H 2.567 -0.012 0.231
C 1.488 -0.736 2.434
H 1.998 0.734 -1.968
C 0.279 1.951 -2.379

Rotational constants (GHz): 0.512, 0.217, 0.171